**Deprotonation enthalpies, calculated (gas phase, 298.15 K, machine-learned potential, ±2 kJ/mol)**

COC(=O)C(N)CC(F)F

ion formed: atom; deprotonation enthalpy (kJ/mol)
- COC(=O)[C-](N)CC(F)F: C; 1523
- COC(=O)C([NH-])CC(F)F: N; 1578

COC(=O)CC(N)CF

- COC(=O)[CH-]C(N)CF: C; 1516
- COC(=O)CC([NH-])CF: N; 1606

COC(=O)CC(N)O

- COC(=O)[CH-]C(N)O: C; 1513
- COC(=O)CC(N)[O-]: O; 1535
- COC(=O)CC([NH-])O: N; 1587

COC(C)N

- COC(C)[NH-]: N; 1614

COCC(N)CC(=O)OC

- COCC(N)[CH-]C(=O)OC: C; 1535
- COCC([NH-])CC(=O)OC: N; 1622

COCC(N)CC(C)=O

- [CH2-]C(=O)CC(N)COC: C; 1517
- COCC(N)[CH-]C(C)=O: C; 1518
- COCC([NH-])CC(C)=O: N; 1606